**Electron affinities of radicals (computed, isolated molecules, 298.15 K, ±0.4 kcal/mol)**

{"radical": "[O]CC(O)(O)CF", "anion": "[O-]CC(O)(O)CF", "electron_affinity_kcal_per_mol": 65.0}
{"radical": "[O]C(O)(CO)CF", "anion": "[O-]C(O)(CO)CF", "electron_affinity_kcal_per_mol": 74.4}
{"radical": "COCSCC[NH]", "anion": "COCSCC[NH-]", "electron_affinity_kcal_per_mol": 25.7}
{"radical": "NCCC#C[CH]C(=O)O", "anion": "NCCC#C[CH-]C(=O)O", "electron_affinity_kcal_per_mol": 48.2}
{"radical": "NCCC#CCC([O])=O", "anion": "NCCC#CCC(=O)[O-]", "electron_affinity_kcal_per_mol": 87.2}
{"radical": "[O]C(=O)CC1C=CCC1", "anion": "O=C([O-])CC1C=CCC1", "electron_affinity_kcal_per_mol": 79.2}
{"radical": "O=C(O)[CH]C1C=CCC1", "anion": "O=C(O)[CH-]C1C=CCC1", "electron_affinity_kcal_per_mol": 41.4}
{"radical": "CCC[N]CC#N", "anion": "CCC[N-]CC#N", "electron_affinity_kcal_per_mol": 36.4}
{"radical": "CCCN[CH]C#N", "anion": "CCCN[CH-]C#N", "electron_affinity_kcal_per_mol": 23.4}